# Isomers, calculated (gas phase, 298.15 K, from a machine-learned potential, ±0.2 kcal/mol)

## C9H14O2

isomer: ΔH relative to the lowest isomer listed (kcal/mol)
C=C(C=O)CO/C=C\C(C)C: 0.6
C=C(C=O)CO/C=C/C(C)C: 0.0

## C10H10O2

C#CCCC(=O)/C=C(/O)C#CC: 9.1
C#CCCC(=O)/C=C(\O)C#CC: 0.0